Calculated enthalpies of isomers (gas phase, 298.15 K):

C10H9NO (±2 kJ/mol):

isomer	relative enthalpy (kJ/mol)
Nc1cocc1-c1ccccc1	0.0
N#Cc1ccc(C2CC2)c(O)c1	27.4
C#Cc1ccccc1NC(C)=O	35.8
C#Cc1cccc(NC(C)=O)c1	45.7

C6H13F2NOSi (±2 kJ/mol):

isomer	relative enthalpy (kJ/mol)
C[Si](C)(C)C/C(=N\O)C(F)F	0.0
C[Si](C)(C)[C@H](CC(F)F)N=O	67.8

C9H19NO2Si (±1 kJ/mol):

isomer	relative enthalpy (kJ/mol)
COC(=O)/C=C/N(C)C[Si](C)(C)C	0.0
COC(=O)/C=C\N(C)C[Si](C)(C)C	18.6

C13H15NO3 (±1.1 kJ/mol):

isomer	relative enthalpy (kJ/mol)
COc1ccc([C@H]2C=CCC[C@@H]2[N+](=O)[O-])cc1	0.0
COc1ccc([C@H]2C=CCC[C@H]2[N+](=O)[O-])cc1	3.1

C4H6F3NO2Si (±2 kJ/mol):

isomer	relative enthalpy (kJ/mol)
N#C[C@](O)(C[SiH3])OC(F)(F)F	0.0
O=C1N[C@H]([SiH3])[C@@H]1OC(F)(F)F	18.0

C6H11N2O5P (±1 kJ/mol):

isomer	relative enthalpy (kJ/mol)
CP(C)OC(=O)[C@H]1NC[C@@H]([N+](=O)[O-])O1	0.0
CP(C)OC(=O)[C@H]1NC[C@H]([N+](=O)[O-])O1	1.1